**Bond dissociation enthalpies (computed, isolated molecules, 298.15 K, some bonds left out, ±0.02 eV)**

COc1ccc(COCNC(C)=O)cc1

bond,radicals formed,bond dissociation enthalpy (eV)
C-O,methyl radical ([CH3]) + CC(=O)NCOCc1ccc([O])cc1,2.779
C-C,COc1cc[c]cc1 + [CH2]OCNC(C)=O,4.500
C-O,[CH2]c1ccc(OC)cc1 + CC(=O)NC[O],3.268
C-O,COc1ccc(C[O])cc1 + [CH2]NC(C)=O,3.675
C-N,[CH2]OCc1ccc(OC)cc1 + CC([NH])=O,4.247
C-N,COc1ccc(COC[NH])cc1 + acetyl radical (C[C]=O),4.269
C-C,COc1ccc(COCN[C]=O)cc1 + methyl radical ([CH3]),3.858
C-H,[CH2]Oc1ccc(COCNC(C)=O)cc1 + hydrogen atom ([H]),4.229
C-H,COc1[c]cc(COCNC(C)=O)cc1 + hydrogen atom ([H]),4.879
C-H,COc1c[c]c(COCNC(C)=O)cc1 + hydrogen atom ([H]),4.906
C-H,COc1ccc([CH]OCNC(C)=O)cc1 + hydrogen atom ([H]),3.711
C-H,COc1ccc(CO[CH]NC(C)=O)cc1 + hydrogen atom ([H]),4.191
N-H,COc1ccc(COC[N]C(C)=O)cc1 + hydrogen atom ([H]),4.809
C-H,[CH2]C(=O)NCOCc1ccc(OC)cc1 + hydrogen atom ([H]),4.297

CP(C)COCC=O

bond,radicals formed,bond dissociation enthalpy (eV)
C-P,methyl radical ([CH3]) + C[P]COCC=O,3.289
C-P,C[P]C + [CH2]OCC=O,2.976
C-O,[CH2]P(C)C + [O]CC=O,3.432
C-O,CP(C)C[O] + [CH2]C=O,2.989
C-C,[CH2]OCP(C)C + formyl radical ([CH]=O),3.397
C-H,[CH2]P(C)COCC=O + hydrogen atom ([H]),4.276
C-H,CP(C)[CH]OCC=O + hydrogen atom ([H]),4.034
C-H,CP(C)CO[CH]C=O + hydrogen atom ([H]),3.596
C-H,CP(C)COC[C]=O + hydrogen atom ([H]),3.842

CP(C)COCCC#N

bond,radicals formed,bond dissociation enthalpy (eV)
C-P,methyl radical ([CH3]) + C[P]COCCC#N,3.289
C-P,C[P]C + [CH2]OCCC#N,2.995
C-O,[CH2]P(C)C + N#CCC[O],3.461
C-O,CP(C)C[O] + [CH2]CC#N,3.427
C-C,[CH2]OCP(C)C + [CH2]C#N,3.475
C-C,[CH2]COCP(C)C + [C]#N,5.251
C-H,[CH2]P(C)COCCC#N + hydrogen atom ([H]),4.291
C-H,CP(C)[CH]OCCC#N + hydrogen atom ([H]),4.022
C-H,CP(C)CO[CH]CC#N + hydrogen atom ([H]),4.146
C-H,CP(C)COC[CH]C#N + hydrogen atom ([H]),4.086

CP(C)COCCCl

bond,radicals formed,bond dissociation enthalpy (eV)
C-P,methyl radical ([CH3]) + C[P]COCCCl,3.270
C-P,C[P]C + [CH2]OCCCl,2.980
C-O,[CH2]P(C)C + [O]CCCl,3.427
C-O,CP(C)C[O] + [CH2]CCl,3.348
C-C,[CH2]OCP(C)C + [CH2]Cl,3.693
C-Cl,[CH2]COCP(C)C + chlorine atom ([Cl]),3.669
C-H,[CH2]P(C)COCCCl + hydrogen atom ([H]),4.266
C-H,CP(C)[CH]OCCCl + hydrogen atom ([H]),3.999
C-H,CP(C)CO[CH]CCl + hydrogen atom ([H]),4.009
C-H,CP(C)COC[CH]Cl + hydrogen atom ([H]),4.261